**Conformers of C[C@@H]1C[C@@H](/C=N/O)[C@H](OC(F)(F)F)C1, computed (gas phase, atoms numbered as in the SMILES, hydrogens last, from a machine-learned potential, ±0.004 eV)**

conformer: shape | energy above the lowest (eV)
1: C3-C4-C5-N6 114°; C5-N6-O7-H23 -179°; C4-C8-O9-C10 148°; C8-O9-C10-F11 176° | 0.000
2: C3-C4-C5-N6 105°; C5-N6-O7-H23 -178°; C4-C8-O9-C10 95°; C8-O9-C10-F11 -176° | 0.001
3: C3-C4-C5-N6 -119°; C5-N6-O7-H23 179°; C4-C8-O9-C10 146°; C8-O9-C10-F11 56° | 0.031